## Bonds broken and formed (computed, isolated molecules, 298.15 K, bond dissociation enthalpies in kJ/mol, from a machine-learned potential, ±2 kJ/mol)

C#CCOC(=O)CSC + hydrogen ([H][H]) → dimethyl sulfide (CSC) + C#CCOC=O
Broken: C-C in C#CCOC(=O)CSC 356.5, H-H in hydrogen ([H][H]) 435.4
Formed: C-H in dimethyl sulfide (CSC) 391.1, C-H in C#CCOC=O 416.2
ΔH = 791.9 - 807.3 = -15.4 kJ/mol